Calculated enthalpies of homolysis (gas phase, 298.15 K, ±0.6 kcal/mol)

CC(=O)OCNc1cccc(CN)c1:

bond: radicals formed | enthalpy of homolysis (kcal/mol)
- C-H: CC(=O)OCNc1cc[c]c(CN)c1 + [H] | 113.4
- C-H: CC(=O)OCNc1[c]c(CN)ccc1 + [H] | 113.2
- C-H: CC(=O)OCNc1[c]ccc(CN)c1 + [H] | 112.8
- C-H: CC(=O)OCNc1c[c]cc(CN)c1 + [H] | 112.3
- C-N: CC(=O)OC[NH] + NCc1c[c]ccc1 | 104.2
- C-O: C[C]=O + NCc1cccc(NC[O])c1 | 101.8
- N-H: CC(=O)OCNc1cccc(C[NH])c1 + [H] | 100.4
- C-H: [CH2]C(=O)OCNc1cccc(CN)c1 + [H] | 98.5
- C-H: CC(=O)O[CH]Nc1cccc(CN)c1 + [H] | 97.4
- C-C: CC(=O)OCNc1c[c]ccc1 + [CH2]N | 95.0
- C-C: [CH3] + NCc1cccc(NCO[C]=O)c1 | 93.9
- N-H: CC(=O)OC[N]c1cccc(CN)c1 + [H] | 92.1
- C-O: CC([O])=O + [CH2]Nc1cccc(CN)c1 | 85.0
- C-H: CC(=O)OCNc1cccc([CH]N)c1 + [H] | 80.7
- C-N: [CH2]OC(C)=O + [NH]c1cccc(CN)c1 | 77.7
- C-N: [CH2]c1cccc(NCOC(C)=O)c1 + [NH2] | 73.1

CC(=O)OCNc1cccc(CO)c1:

- C-H: CC(=O)OCNc1cc[c]c(CO)c1 + [H] | 113.8
- C-H: CC(=O)OCNc1[c]c(CO)ccc1 + [H] | 113.3
- C-H: CC(=O)OCNc1[c]ccc(CO)c1 + [H] | 113.1
- C-H: CC(=O)OCNc1c[c]cc(CO)c1 + [H] | 112.6
- O-H: CC(=O)OCNc1cccc(C[O])c1 + [H] | 104.9
- C-N: CC(=O)OC[NH] + OCc1c[c]ccc1 | 104.4
- C-O: C[C]=O + [O]CNc1cccc(CO)c1 | 102.0
- C-C: CC(=O)OCNc1c[c]ccc1 + [CH2]O | 99.2
- C-H: [CH2]C(=O)OCNc1cccc(CO)c1 + [H] | 98.5
- C-H: CC(=O)O[CH]Nc1cccc(CO)c1 + [H] | 97.6
- C-C: [CH3] + O=[C]OCNc1cccc(CO)c1 | 94.0
- N-H: CC(=O)OC[N]c1cccc(CO)c1 + [H] | 92.7
- C-O: CC([O])=O + [CH2]Nc1cccc(CO)c1 | 85.3
- C-H: CC(=O)OCNc1cccc([CH]O)c1 + [H] | 83.4
- C-O: [CH2]c1cccc(NCOC(C)=O)c1 + [OH] | 81.5
- C-N: [CH2]OC(C)=O + [NH]c1cccc(CO)c1 | 78.2

CC(=O)OCNc1cccc(Cl)c1:

- C-H: CC(=O)OCNc1cc[c]c(Cl)c1 + [H] | 115.5
- C-H: CC(=O)OCNc1[c]c(Cl)ccc1 + [H] | 114.4
- C-H: CC(=O)OCNc1[c]ccc(Cl)c1 + [H] | 113.4
- C-H: CC(=O)OCNc1c[c]cc(Cl)c1 + [H] | 112.8
- C-N: CC(=O)OC[NH] + Clc1c[c]ccc1 | 104.7
- C-O: C[C]=O + [O]CNc1cccc(Cl)c1 | 102.1
- C-H: [CH2]C(=O)OCNc1cccc(Cl)c1 + [H] | 98.6
- C-H: CC(=O)O[CH]Nc1cccc(Cl)c1 + [H] | 98.0
- C-Cl: CC(=O)OCNc1c[c]ccc1 + [Cl] | 97.0
- C-C: [CH3] + O=[C]OCNc1cccc(Cl)c1 | 94.4
- N-H: CC(=O)OC[N]c1cccc(Cl)c1 + [H] | 93.4
- C-O: CC([O])=O + [CH2]Nc1cccc(Cl)c1 | 85.4
- C-N: [CH2]OC(C)=O + [NH]c1cccc(Cl)c1 | 79.0

CC(=O)OCNc1cccc(F)c1:

- C-F: CC(=O)OCNc1c[c]ccc1 + [F] | 126.6
- C-H: CC(=O)OCNc1cc[c]c(F)c1 + [H] | 116.2
- C-H: CC(=O)OCNc1[c]c(F)ccc1 + [H] | 115.3
- C-H: CC(=O)OCNc1[c]ccc(F)c1 + [H] | 114.4
- C-H: CC(=O)OCNc1c[c]cc(F)c1 + [H] | 112.9
- C-N: CC(=O)OC[NH] + Fc1c[c]ccc1 | 104.7
- C-O: C[C]=O + [O]CNc1cccc(F)c1 | 102.1
- C-H: [CH2]C(=O)OCNc1cccc(F)c1 + [H] | 98.5
- C-H: CC(=O)O[CH]Nc1cccc(F)c1 + [H] | 97.7
- C-C: [CH3] + O=[C]OCNc1cccc(F)c1 | 94.2
- N-H: CC(=O)OC[N]c1cccc(F)c1 + [H] | 93.3
- C-O: CC([O])=O + [CH2]Nc1cccc(F)c1 | 85.2
- C-N: [CH2]OC(C)=O + [NH]c1cccc(F)c1 | 78.9